## Calculated bonds broken and formed (gas phase, 298.15 K, bond dissociation enthalpies in kJ/mol, from a machine-learned potential, ±3 kJ/mol)

CC(=O)CN(C)C(=O)Cc1ccccc1 + S (hydrogen sulfide) -> CC(=O)S + CN(C)C(=O)Cc1ccccc1: ΔH 3.8 kJ/mol
  broken: C-C in CC(=O)CN(C)C(=O)Cc1ccccc1 320.0, S-H in S (hydrogen sulfide) 380.5
  formed: C-S in CC(=O)S 310.1, C-H in CN(C)C(=O)Cc1ccccc1 386.6